## Computed bond dissociation enthalpies (isolated molecules, 298.15 K, ±2 kJ/mol)

### C#CCC(O)CC(C)C

bond: radicals formed, bond dissociation enthalpy (kJ/mol)
C-C: [C]#C + [CH2]C(O)CC(C)C, 531.5
C-C: C#C[CH2] + CC(C)C[CH]O, 322.2
C-O: C#CC[CH]CC(C)C + [OH], 408.9
C-C: C#CC[CH]O + [CH2]C(C)C, 366.7
C-C: C#CCC([CH2])O + C[CH]C, 371.3
C-C: C#CCC(O)C[CH]C + [CH3], 368.5
C-H: [C]#CCC(O)CC(C)C + [H], 556.4
C-H: C#C[CH]C(O)CC(C)C + [H], 380.1
C-H: C#CC[C](O)CC(C)C + [H], 394.9
O-H: C#CCC([O])CC(C)C + [H], 448.3
C-H: C#CCC(O)[CH]C(C)C + [H], 419.9
C-H: C#CCC(O)C[C](C)C + [H], 404.4
C-H: C#CCC(O)CC([CH2])C + [H], 427.5

### Clc1csc(Cl)n1

C-Cl: [Cl] + Clc1n[c]cs1, 404.1
C-Cl: Clc1cs[c]n1 + [Cl], 390.5
C-H: Clc1[c]sc(Cl)n1 + [H], 502.1

### C#Cc1nsnc1B(O)O

C-C: [C]#C + OB(O)c1[c]nsn1, 576.0
C-B: C#Cc1[c]nsn1 + O[B]O, 507.0
B-O: C#Cc1nsnc1[B]O + [OH], 637.7
C-H: [C]#Cc1nsnc1B(O)O + [H], 561.1
O-H: C#Cc1nsnc1B([O])O + [H], 490.3